Computed acidities (isolated molecules, 298.15 K, ±0.5 kcal/mol)

CC(=O)NC(C)CCF:

ion formed: atom; deprotonation enthalpy (kcal/mol)
CC(=O)[N-]C(C)CCF: N; 355.2
[CH2-]C(=O)NC(C)CCF: C; 373.6

CC(=O)NC(C)CCS:

CC(=O)NC(C)CC[S-]: S; 338.8
CC(=O)[N-]C(C)CCS: N; 348.9
[CH2-]C(=O)NC(C)CCS: C; 371.4

CC(=O)NC(C)CCS(C)(=O)=O:

CC(=O)[N-]C(C)CCS(C)(=O)=O: N; 346.6
[CH2-]S(=O)(=O)CCC(C)NC(C)=O: C; 355.6
CC(=O)NC(C)C[CH-]S(C)(=O)=O: C; 357.9
[CH2-]C(=O)NC(C)CCS(C)(=O)=O: C; 366.6

CC(=O)NC(C)CC[N+](=O)[O-]:

CC(=O)NC(C)C[CH-][N+](=O)[O-]: C; 340.0
CC(=O)[N-]C(C)CC[N+](=O)[O-]: N; 347.8
[CH2-]C(=O)NC(C)CC[N+](=O)[O-]: C; 366.3

CC(=O)NCCC(C)Br:

CC(=O)[N-]CCC(C)Br: N; 352.9
[CH2-]C(=O)NCCC(C)Br: C; 370.2

CC(=O)NCCC(C)C:

CC(=O)[N-]CCC(C)C: N; 358.9
[CH2-]C(=O)NCCC(C)C: C; 375.4

CC(=O)NCCC(C)C1CC1:

CC(=O)[N-]CCC(C)C1CC1: N; 357.4
[CH2-]C(=O)NCCC(C)C1CC1: C; 374.5

CC(=O)NCCC(C)C=O:

CC(=O)NCC[C-](C)C=O: C; 346.1
CC(=O)[N-]CCC(C)C=O: N; 353.8
[CH2-]C(=O)NCCC(C)C=O: C; 372.0

CC(=O)NCCC(C)Cl:

CC(=O)[N-]CCC(C)Cl: N; 353.4
[CH2-]C(=O)NCCC(C)Cl: C; 371.2

CC(=O)NCCC(C)F:

CC(=O)[N-]CCC(C)F: N; 354.7
[CH2-]C(=O)NCCC(C)F: C; 371.8

CC(=O)NCCC(C)N:

CC(=O)[N-]CCC(C)N: N; 356.0
[CH2-]C(=O)NCCC(C)N: C; 372.2

CC(=O)NCCC(C)N(C)C:

CC(=O)[N-]CCC(C)N(C)C: N; 359.9
[CH2-]C(=O)NCCC(C)N(C)C: C; 377.5